# Bond dissociation enthalpy by substituent (calculated, gas phase, 298.15 K, machine-learned potential, ±0.02 eV)

| substituent | molecule | product | bond dissociation enthalpy (eV) |
| --- | --- | --- | --- |
| propynyl | CC#CC(c1ccccc1)c1ccc(C#N)cc1 | CC#CC(c1c[c]ccc1)c1ccc(C#N)cc1 + [H] | 4.881 |
| cyanomethyl | N#CCC(c1ccccc1)c1ccc(C#N)cc1 | N#CCC(c1c[c]ccc1)c1ccc(C#N)cc1 + [H] | 4.896 |
| difluoromethyl | N#Cc1ccc(C(c2ccccc2)C(F)F)cc1 | N#Cc1ccc(C(c2c[c]ccc2)C(F)F)cc1 + [H] | 4.897 |
| chloro | N#Cc1ccc(C(Cl)c2ccccc2)cc1 | N#Cc1ccc(C(Cl)c2c[c]ccc2)cc1 + [H] | 4.900 |
| fluoro | N#Cc1ccc(C(F)c2ccccc2)cc1 | N#Cc1ccc(C(F)c2c[c]ccc2)cc1 + [H] | 4.901 |

| substituent | molecule | product | bond dissociation enthalpy (eV) |
| --- | --- | --- | --- |
| mercapto | COC(=O)CC(O)CS | COC(=O)C[CH]O + [CH2]S | 3.503 |
| acetamido | COC(=O)CC(O)CNC(C)=O | COC(=O)C[CH]O + [CH2]NC(C)=O | 3.578 |
| cyclopropyl | COC(=O)CC(O)CC1CC1 | COC(=O)C[CH]O + [CH2]C1CC1 | 3.642 |
| acetoxy | COC(=O)CC(O)COC(C)=O | COC(=O)C[CH]O + [CH2]OC(C)=O | 3.723 |
| nitro | COC(=O)CC(O)C[N+](=O)[O-] | COC(=O)C[CH]O + [CH2][N+](=O)[O-] | 3.751 |

| substituent | molecule | product | bond dissociation enthalpy (eV) |
| --- | --- | --- | --- |
| H | CC(=N)O | CC(=[N])O + [H] | 4.285 |
| oxiranyl | N=C(O)CC1CO1 | [N]=C(O)CC1CO1 + [H] | 4.323 |
| trifluoromethyl | N=C(O)CC(F)(F)F | [N]=C(O)CC(F)(F)F + [H] | 4.327 |
| 4-cyanophenyl | N#Cc1ccc(CC(=N)O)cc1 | [N]=C(O)Cc1ccc(C#N)cc1 + [H] | 4.331 |
| nitro | N=C(O)C[N+](=O)[O-] | [N]=C(O)C[N+](=O)[O-] + [H] | 4.363 |